Distorted molecules: calculated forces (kcal/mol/Å, ±0.2) and positions (Å); atoms in the order of the SMILES, hydrogens last

CC(=O)[C@H]1CC[C@H]1B(O)O

Energy above the relaxed shape: 17.9 kcal/mol

atom  Fx (kcal/mol/Å)  Fy (kcal/mol/Å)  Fz (kcal/mol/Å)  x (Å)   y (Å)   z (Å)
C1    -25.2            9.1              4.5              -1.674  2.001   -0.212
C2    -9.7             38.8             8.3              -1.057  0.790   0.476
O3    3.6              -2.9             -7.5             -1.714  -0.031  1.084
C4    23.2             -8.5             -3.1             0.429   0.786   0.418
C5    -1.1             11.5             -3.0             1.075   0.171   1.685
C6    -104.5           -20.1            45.2             1.226   -1.146  0.927
C7    22.1             17.9             -46.1            0.943   -0.475  -0.362
B8    21.7             63.1             19.8             0.009   -1.134  -1.436
O9    -31.2            -71.2            -32.5            -0.234  -2.396  -1.481
O10   8.4              38.7             -1.1             -0.560  -0.342  -2.356
H11   19.4             7.3              6.5              -2.785  1.887   -0.225
H12   6.4              1.8              -5.9             -1.367  1.982   -1.250
H13   -8.9             -36.6            -7.9             -1.356  3.014   0.217
H14   -5.8             0.4              0.1              0.841   1.734   0.078
H15   -0.7             2.0              -1.7             2.044   0.612   1.912
H16   -1.7             -7.1             7.5              0.435   0.237   2.551
H17   87.9             -42.7            5.9              2.072   -1.639  1.091
H18   21.2             31.5             -11.7            0.415   -1.917  1.241
H19   -22.3            3.1              11.6             1.924   -0.265  -0.890
H20   14.4             -19.8            29.3             0.056   -2.919  -0.772
H21   -17.2            -16.3            -18.4            -1.098  -0.790  -2.976

C#C/C=C\C=C\C=C

Energy above the relaxed shape: 15.3 kcal/mol

atom  Fx (kcal/mol/Å)  Fy (kcal/mol/Å)  Fz (kcal/mol/Å)  x (Å)   y (Å)   z (Å)
C1    -0.8             -0.5             -0.7             3.203   -0.407  2.078
C2    1.2              0.1              0.7              2.375   -1.120  1.562
C3    -0.8             -6.9             -0.1             1.417   -1.987  0.967
C4    18.1             44.0             10.1             0.348   -1.558  0.263
C5    -167.0           -160.6           -102.0           0.110   -0.084  0.064
C6    58.8             17.3             37.1             -1.055  0.210   -0.689
C7    -3.2             -2.5             -2.0             -1.399  1.592   -0.947
C8    -1.5             1.5              -0.9             -2.479  1.965   -1.645
H9    -0.2             0.0              0.0              3.933   0.220   2.528
H10   0.8              -0.3             0.5              1.575   -3.049  1.103
H11   -2.5             7.5              -1.8             -0.323  -2.302  -0.148
H12   91.3             103.0            55.4             0.698   0.576   0.421
H13   6.6              -3.1             4.3              -1.720  -0.548  -1.092
H14   -0.2             0.0              -0.1             -0.734  2.346   -0.542
H15   -0.1             0.1              0.0              -3.156  1.229   -2.058
H16   -0.3             0.3              -0.3             -2.709  3.006   -1.816